## Conformers of CNc1c(N)ncc(NN)c1/C=N/[C@]12CCC[C@@H](O)C[C@@H]1CCS2 (computed, isolated molecules, atoms numbered as in the SMILES, hydrogens last, ±0.004 eV)

conformer: shape, relative energy (eV)
1: C1-N2-C3-C4 72°; C3-C4-N5-H29 161°; C7-C8-N9-N10 117°; C8-N9-N10-H33 -80°; C8-C11-C12-N13 161°; hydrogen bond N2-H···N13 1.97 Å, 0.000
2: C1-N2-C3-C4 -70°; C3-C4-N5-H29 -161°; C7-C8-N9-N10 -118°; C8-N9-N10-H33 -158°; C8-C11-C12-N13 -162°; hydrogen bond N2-H···N13 1.98 Å, 0.008
3: C1-N2-C3-C4 81°; C3-C4-N5-H29 32°; C7-C8-N9-N10 22°; C8-N9-N10-H33 -81°; C8-C11-C12-N13 13°; hydrogen bond N9-H···N13 1.97 Å, 0.026
4: C1-N2-C3-C4 131°; C3-C4-N5-H29 64°; C7-C8-N9-N10 35°; C8-N9-N10-H33 -87°; C8-C11-C12-N13 -17°; hydrogen bond N9-H···N13 1.85 Å, 0.148
5: C1-N2-C3-C4 -81°; C3-C4-N5-H29 -161°; C7-C8-N9-N10 -20°; C8-N9-N10-H33 -39°; C8-C11-C12-N13 -13°; hydrogen bond N9-H···N13 1.99 Å, 0.167